Conformers of BrCCC1CC1 (calculated, gas phase, atoms numbered as in the SMILES, hydrogens last, machine-learned potential, ±0.4 kJ/mol)

conformer,shape,energy above the lowest (kJ/mol)
1,Br1-C2-C3-C4 66°; C2-C3-C4-C5 82°,0.0
2,Br1-C2-C3-C4 180°; C2-C3-C4-C5 -153°,0.0
3,Br1-C2-C3-C4 -67°; C2-C3-C4-C5 163°,3.0
4,Br1-C2-C3-C4 177°; C2-C3-C4-C5 -44°,9.5